## Computed bonds broken and formed (isolated molecules, 298.15 K, bond dissociation enthalpies in kJ/mol, ±2 kJ/mol)

CC(=O)CC(=O)NCS + S (hydrogen sulfide) → SCS + CC(=O)CC(N)=O
Broken: C-N in CC(=O)CC(=O)NCS 388.2, S-H in S (hydrogen sulfide) 380.5
Formed: C-S in SCS 282.0, N-H in CC(=O)CC(N)=O 478.2
ΔH = 768.7 - 760.2 = 8.5 kJ/mol

CN(C)CC=CC[N+](=O)[O-] + OO (hydrogen peroxide) → CN(C)CO + O=[N+]([O-])CC=CO
Broken: C-C in CN(C)CC=CC[N+](=O)[O-] 394.3, O-O in OO (hydrogen peroxide) 209.5
Formed: C-O in CN(C)CO 377.3, C-O in O=[N+]([O-])CC=CO 472.9
ΔH = 603.8 - 850.2 = -246.4 kJ/mol